Vibrations, calculated (gas phase, harmonic)

COc1ccc([C@](N)(O)CNC(C)=O)cc1, C11H16N2O3

Harmonic vibrations (cm^-1): 26, 38, 49, 59, 86, 109, 138, 174, 193, 247, 256, 272, 290, 303, 322, 375, 391, 428, 452, 472, 477, 486, 520, 560, 592, 604, 642, 646, 654, 743, 776, 817, 831, 844, 856, 907, 936, 970, 987, 990, 1021, 1031, 1063, 1082, 1107, 1122, 1145, 1162, 1183, 1192, 1213, 1248, 1285, 1294, 1302, 1325, 1329, 1346, 1387, 1410, 1443, 1465, 1478, 1480, 1483, 1496, 1506, 1518, 1552, 1562, 1628, 1654, 1664, 1722, 3021, 3061, 3074, 3089, 3142, 3144, 3155, 3157, 3190, 3206, 3210, 3224, 3494, 3578, 3619, 3665
Zero-point energy: 702 kJ/mol
Entropy at 298.15 K (vibrations below 60 cm^-1 counted as 60): 536.4 J/(mol K)
Rotational constants (GHz): 1.649, 0.214, 0.205

C[C@H]1c2[nH]cnc2C[C@H]1C#C[C@H]1C[C@H]2[C@@H]3NCOC[C@H]3CN[C@H]2C1, C19H26N4O

Harmonic vibrations (cm^-1): 3, 17, 22, 46, 54, 89, 107, 126, 140, 184, 192, 210, 236, 248, 254, 262, 310, 326, 350, 374, 386, 392, 411, 420, 448, 487, 492, 500, 501, 537, 546, 570, 601, 628, 635, 667, 679, 698, 713, 756, 767, 780, 812, 815, 847, 875, 906, 915, 945, 949, 957, 963, 978, 983, 1004, 1014, 1021, 1026, 1049, 1067, 1078, 1083, 1091, 1101, 1110, 1112, 1124, 1151, 1153, 1156, 1168, 1176, 1183, 1189, 1204, 1209, 1229, 1239, 1244, 1250, 1259, 1273, 1280, 1287, 1298, 1306, 1317, 1323, 1329, 1332, 1344, 1351, 1351, 1356, 1364, 1380, 1386, 1388, 1392, 1401, 1407, 1411, 1413, 1437, 1469, 1473, 1478, 1487, 1498, 1498, 1502, 1503, 1504, 1516, 1522, 1525, 1635, 2304, 2903, 2942, 2949, 2966, 2968, 3024, 3034, 3036, 3041, 3041, 3045, 3048, 3049, 3055, 3056, 3098, 3102, 3107, 3110, 3111, 3118, 3122, 3258, 3515, 3524, 3677
Zero-point energy: 1147 kJ/mol
Entropy at 298.15 K (vibrations below 60 cm^-1 counted as 60): 621.2 J/(mol K)
Rotational constants (GHz): 0.606, 0.078, 0.075